Bond lengths and angles (computed, gas phase, atoms numbered as in the SMILES, hydrogens last):

CP(C)/C=C\[C@@H](O)C(C)(C)C:

{"bond": "C1-P2", "length_angstrom": 1.841}
{"bond": "P2-C3", "length_angstrom": 1.838}
{"bond": "P2-C4", "length_angstrom": 1.820}
{"bond": "C4=C5", "length_angstrom": 1.339}
{"bond": "C5-C6", "length_angstrom": 1.499}
{"bond": "C6-O7", "length_angstrom": 1.430}
{"bond": "C6-C8", "length_angstrom": 1.539}
{"bond": "C8-C9", "length_angstrom": 1.527}
{"bond": "C8-C10", "length_angstrom": 1.528}
{"bond": "C8-C11", "length_angstrom": 1.527}

{"angle": "C1-P2-C3", "value_degrees": 98.5}
{"angle": "C1-P2-C4", "value_degrees": 98.5}
{"angle": "C3-P2-C4", "value_degrees": 98.3}
{"angle": "P2-C4-C5", "value_degrees": 125.4}
{"angle": "C4-C5-C6", "value_degrees": 126.1}
{"angle": "C5-C6-O7", "value_degrees": 109.0}
{"angle": "C5-C6-C8", "value_degrees": 114.0}
{"angle": "O7-C6-C8", "value_degrees": 107.5}
{"angle": "C6-C8-C9", "value_degrees": 111.3}
{"angle": "C6-C8-C10", "value_degrees": 108.2}
{"angle": "C6-C8-C11", "value_degrees": 108.8}
{"angle": "C9-C8-C10", "value_degrees": 109.5}
{"angle": "C9-C8-C11", "value_degrees": 109.9}
{"angle": "C10-C8-C11", "value_degrees": 109.1}

C[Si](C)(C)NC(=O)N1CCC[C@@H](NC(=O)n2ccnn2)NC1:

{"bond": "C1-Si2", "length_angstrom": 1.857}
{"bond": "Si2-C3", "length_angstrom": 1.857}
{"bond": "Si2-C4", "length_angstrom": 1.865}
{"bond": "Si2-N5", "length_angstrom": 1.761}
{"bond": "N5-C6", "length_angstrom": 1.371}
{"bond": "C6=O7", "length_angstrom": 1.231}
{"bond": "C6-N8", "length_angstrom": 1.371}
{"bond": "N8-C9", "length_angstrom": 1.456}
{"bond": "C9-C10", "length_angstrom": 1.527}
{"bond": "C10-C11", "length_angstrom": 1.528}
{"bond": "C11-C12", "length_angstrom": 1.536}
{"bond": "C12-N13", "length_angstrom": 1.466}
{"bond": "N13-C14", "length_angstrom": 1.337}
{"bond": "C14=O15", "length_angstrom": 1.210}
{"bond": "C14-N16", "length_angstrom": 1.434}
{"bond": "N16:C17", "length_angstrom": 1.354}
{"bond": "C17:C18", "length_angstrom": 1.366}
{"bond": "C18:N19", "length_angstrom": 1.367}
{"bond": "N19:N20", "length_angstrom": 1.295}
{"bond": "C12-N21", "length_angstrom": 1.446}
{"bond": "N21-C22", "length_angstrom": 1.448}
{"bond": "C22-N8", "length_angstrom": 1.456}
{"bond": "N20:N16", "length_angstrom": 1.351}

{"angle": "C1-Si2-C3", "value_degrees": 111.2}
{"angle": "C1-Si2-C4", "value_degrees": 110.9}
{"angle": "C1-Si2-N5", "value_degrees": 109.8}
{"angle": "C3-Si2-C4", "value_degrees": 110.6}
{"angle": "C3-Si2-N5", "value_degrees": 111.0}
{"angle": "C4-Si2-N5", "value_degrees": 103.1}
{"angle": "Si2-N5-C6", "value_degrees": 121.0}
{"angle": "N5-C6-O7", "value_degrees": 120.5}
{"angle": "N5-C6-N8", "value_degrees": 118.4}
{"angle": "O7-C6-N8", "value_degrees": 121.0}
{"angle": "C6-N8-C9", "value_degrees": 123.9}
{"angle": "C6-N8-C22", "value_degrees": 115.2}
{"angle": "C9-N8-C22", "value_degrees": 118.7}
{"angle": "N8-C9-C10", "value_degrees": 111.9}

C=C/C=C(\C(=O)CC(=O)O)c1ccc(C#N)cc1:

{"bond": "C1=C2", "length_angstrom": 1.340}
{"bond": "C2-C3", "length_angstrom": 1.449}
{"bond": "C3=C4", "length_angstrom": 1.352}
{"bond": "C4-C5", "length_angstrom": 1.492}
{"bond": "C5=O6", "length_angstrom": 1.213}
{"bond": "C5-C7", "length_angstrom": 1.519}
{"bond": "C7-C8", "length_angstrom": 1.506}
{"bond": "C8=O9", "length_angstrom": 1.202}
{"bond": "C8-O10", "length_angstrom": 1.345}
{"bond": "C4-C11", "length_angstrom": 1.482}
{"bond": "C11:C12", "length_angstrom": 1.397}
{"bond": "C12:C13", "length_angstrom": 1.387}
{"bond": "C13:C14", "length_angstrom": 1.396}
{"bond": "C14-C15", "length_angstrom": 1.434}
{"bond": "C15#N16", "length_angstrom": 1.158}
{"bond": "C14:C17", "length_angstrom": 1.396}
{"bond": "C17:C18", "length_angstrom": 1.386}
{"bond": "C18:C11", "length_angstrom": 1.399}

{"angle": "C1-C2-C3", "value_degrees": 120.9}
{"angle": "C2-C3-C4", "value_degrees": 128.0}
{"angle": "C3-C4-C5", "value_degrees": 122.0}
{"angle": "C3-C4-C11", "value_degrees": 119.6}
{"angle": "C5-C4-C11", "value_degrees": 118.4}
{"angle": "C4-C5-O6", "value_degrees": 122.8}
{"angle": "C4-C5-C7", "value_degrees": 117.7}
{"angle": "O6-C5-C7", "value_degrees": 119.5}
{"angle": "C5-C7-C8", "value_degrees": 113.1}
{"angle": "C7-C8-O9", "value_degrees": 125.9}
{"angle": "C7-C8-O10", "value_degrees": 110.9}
{"angle": "O9-C8-O10", "value_degrees": 123.2}
{"angle": "C4-C11-C12", "value_degrees": 120.5}
{"angle": "C4-C11-C18", "value_degrees": 120.5}

CC(=O)OCC(=O)CN(C)C:

{"bond": "C1-C2", "length_angstrom": 1.496}
{"bond": "C2=O3", "length_angstrom": 1.204}
{"bond": "C2-O4", "length_angstrom": 1.350}
{"bond": "O4-C5", "length_angstrom": 1.417}
{"bond": "C5-C6", "length_angstrom": 1.520}
{"bond": "C6=O7", "length_angstrom": 1.206}
{"bond": "C6-C8", "length_angstrom": 1.515}
{"bond": "C8-N9", "length_angstrom": 1.450}
{"bond": "N9-C10", "length_angstrom": 1.457}
{"bond": "N9-C11", "length_angstrom": 1.452}

{"angle": "C1-C2-O3", "value_degrees": 126.0}
{"angle": "C1-C2-O4", "value_degrees": 111.0}
{"angle": "O3-C2-O4", "value_degrees": 123.1}
{"angle": "C2-O4-C5", "value_degrees": 114.0}
{"angle": "O4-C5-C6", "value_degrees": 111.0}
{"angle": "C5-C6-O7", "value_degrees": 121.7}
{"angle": "C5-C6-C8", "value_degrees": 116.2}
{"angle": "O7-C6-C8", "value_degrees": 122.1}
{"angle": "C6-C8-N9", "value_degrees": 112.3}
{"angle": "C8-N9-C10", "value_degrees": 110.0}
{"angle": "C8-N9-C11", "value_degrees": 110.4}
{"angle": "C10-N9-C11", "value_degrees": 110.3}

C=CCCOC(=S)Cc1ccc(N)cc1:

{"bond": "C1=C2", "length_angstrom": 1.331}
{"bond": "C2-C3", "length_angstrom": 1.497}
{"bond": "C3-C4", "length_angstrom": 1.519}
{"bond": "C4-O5", "length_angstrom": 1.438}
{"bond": "O5-C6", "length_angstrom": 1.328}
{"bond": "C6=S7", "length_angstrom": 1.635}
{"bond": "C6-C8", "length_angstrom": 1.507}
{"bond": "C8-C9", "length_angstrom": 1.510}
{"bond": "C9:C10", "length_angstrom": 1.394}
{"bond": "C10:C11", "length_angstrom": 1.387}
{"bond": "C11:C12", "length_angstrom": 1.397}
{"bond": "C12-N13", "length_angstrom": 1.398}
{"bond": "C12:C14", "length_angstrom": 1.395}
{"bond": "C14:C15", "length_angstrom": 1.389}
{"bond": "C15:C9", "length_angstrom": 1.391}

{"angle": "C1-C2-C3", "value_degrees": 124.1}
{"angle": "C2-C3-C4", "value_degrees": 112.6}
{"angle": "C3-C4-O5", "value_degrees": 110.6}
{"angle": "C4-O5-C6", "value_degrees": 119.2}
{"angle": "O5-C6-S7", "value_degrees": 126.5}
{"angle": "O5-C6-C8", "value_degrees": 109.6}
{"angle": "S7-C6-C8", "value_degrees": 123.8}
{"angle": "C6-C8-C9", "value_degrees": 109.6}
{"angle": "C8-C9-C10", "value_degrees": 120.4}
{"angle": "C8-C9-C15", "value_degrees": 121.3}
{"angle": "C10-C9-C15", "value_degrees": 118.2}
{"angle": "C9-C10-C11", "value_degrees": 121.0}
{"angle": "C10-C11-C12", "value_degrees": 120.5}
{"angle": "C11-C12-N13", "value_degrees": 120.6}

C#Cc1ccc(Cc2ccccc2)o1:

{"bond": "C1#C2", "length_angstrom": 1.207}
{"bond": "C2-C3", "length_angstrom": 1.412}
{"bond": "C3:C4", "length_angstrom": 1.361}
{"bond": "C4:C5", "length_angstrom": 1.428}
{"bond": "C5:C6", "length_angstrom": 1.359}
{"bond": "C6-C7", "length_angstrom": 1.490}
{"bond": "C7-C8", "length_angstrom": 1.504}
{"bond": "C8:C9", "length_angstrom": 1.394}
{"bond": "C9:C10", "length_angstrom": 1.390}
{"bond": "C10:C11", "length_angstrom": 1.391}
{"bond": "C11:C12", "length_angstrom": 1.391}
{"bond": "C12:C13", "length_angstrom": 1.390}
{"bond": "C6:O14", "length_angstrom": 1.360}
{"bond": "O14:C3", "length_angstrom": 1.369}
{"bond": "C13:C8", "length_angstrom": 1.393}

{"angle": "C1-C2-C3", "value_degrees": 179.2}
{"angle": "C2-C3-C4", "value_degrees": 132.4}
{"angle": "C2-C3-O14", "value_degrees": 117.6}
{"angle": "C4-C3-O14", "value_degrees": 110.0}
{"angle": "C3-C4-C5", "value_degrees": 106.3}
{"angle": "C4-C5-C6", "value_degrees": 106.3}
{"angle": "C5-C6-C7", "value_degrees": 133.4}
{"angle": "C5-C6-O14", "value_degrees": 110.4}
{"angle": "C7-C6-O14", "value_degrees": 116.1}
{"angle": "C6-C7-C8", "value_degrees": 111.5}
{"angle": "C7-C8-C9", "value_degrees": 120.5}
{"angle": "C7-C8-C13", "value_degrees": 120.5}
{"angle": "C9-C8-C13", "value_degrees": 118.9}
{"angle": "C8-C9-C10", "value_degrees": 120.6}